Acidities, calculated (gas phase, 298.15 K, from a machine-learned potential, ±2 kJ/mol)

C#Cc1nccc(OC(C)=O)n1

ion formed                 atom  deprotonation enthalpy (kJ/mol)
C#Cc1nccc(OC([CH2-])=O)n1  C     1463
[C-]#Cc1nccc(OC(C)=O)n1    C     1513

C=Cc1ccnc(C(=O)O)n1

ion formed              atom  deprotonation enthalpy (kJ/mol)
C=Cc1ccnc(C(=O)[O-])n1  O     1441

C=Cc1ccnc(S(C)(=O)=O)n1

ion formed                    atom  deprotonation enthalpy (kJ/mol)
C=Cc1ccnc(S([CH2-])(=O)=O)n1  C     1527

C=Cc1ccnc(S)n1

ion formed         atom  deprotonation enthalpy (kJ/mol)
C=Cc1ccnc([S-])n1  S     1420